Enthalpies of isomers of C5H11ClOSi, computed (gas phase, 298.15 K, from a machine-learned potential, ±0.8 kJ/mol)

isomer: enthalpy above the lowest of these (kJ/mol)
- [SiH3]CC[C@H](Cl)[C@H]1CO1: 0
- [SiH3]CC[C@H](Cl)[C@@H]1CO1: 5